**Enthalpies of isomers (calculated, gas phase, 298.15 K, ±1.2 kJ/mol)**

C8H15NO3

isomer,relative enthalpy (kJ/mol)
CC(C)(C)[C@H]1C[C@@H]([N+](=O)[O-])CO1,0
CC(C)(C)[C@H]1C[C@H]([N+](=O)[O-])CO1,0

C12H23F3N3OP

isomer,relative enthalpy (kJ/mol)
CP(C)[C@H]1C[C@H]2[C@H](N)OCC[C@@]2(N)CCN1C(F)(F)F,0
CP(C)[C@H]1C[C@H]2[C@@H](N)OCC[C@]2(N)CCN1C(F)(F)F,19
CP(C)[C@H]1C[C@H]2[C@H](N)OCC[C@]2(N)CCN1C(F)(F)F,3
CP(C)[C@H]1C[C@@H]2[C@H](N)OCC[C@]2(N)CCN1C(F)(F)F,13

C15H24N4O3Si

isomer,relative enthalpy (kJ/mol)
CC(=O)[C@H]1c2nnc([Si](C)(C)CCN)nc2CC[C@]1(C)C(=O)O,9
CC(=O)[C@H]1c2nnc([Si](C)(C)CCN)nc2CC[C@@]1(C)C(=O)O,0

C16H13N

isomer,relative enthalpy (kJ/mol)
N#CC/C=C/c1cccc(-c2ccccc2)c1,0
N#CC/C=C\c1cccc(-c2ccccc2)c1,6